Calculated heats of reaction (isolated molecules, 298.15 K, ±0.03 eV)

{"reaction": "COCC=C=CCC=O + [H][H] → COCC=CCCC=O", "type": "hydrogenation of the C=C bond", "delta_h_ev": -1.752}
{"reaction": "COCC=C=CCP(C)C + Br → COCC=CC(Br)CP(C)C", "type": "addition of hydrogen bromide to the C=C bond", "delta_h_ev": -1.192}
{"reaction": "COCC=C=CC[Si](C)(C)C + C → CC=C=CC[Si](C)(C)C + COC", "type": "exchange of groups with methane", "delta_h_ev": 0.228}
{"reaction": "COCC=C=CCc1ccco1 + BrBr → COCC(Br)C(Br)=CCc1ccco1", "type": "addition of bromine to the C=C bond", "delta_h_ev": -1.687}
{"reaction": "COCCC=C=CC(=O)OC + Cl → COCCC=C(Cl)CC(=O)OC", "type": "addition of hydrogen chloride to the C=C bond", "delta_h_ev": -1.099}
{"reaction": "COCCC=C=CC(F)(F)F + Br → COCCC=CC(Br)C(F)(F)F", "type": "addition of hydrogen bromide to the C=C bond", "delta_h_ev": -1.121}
{"reaction": "COc1ccc(C=C=CCBr)cc1 + BrBr → COc1ccc(C(Br)C(Br)=CCBr)cc1", "type": "addition of bromine to the C=C bond", "delta_h_ev": -1.480}
{"reaction": "COc1ccc(C=C=CCS(C)=O)cc1 + C=CC=C → COc1ccc(C2CC=CCC2=CCS(C)=O)cc1", "type": "Diels-Alder reaction with 1,3-butadiene", "delta_h_ev": -2.119}
{"reaction": "COc1ccc(CC=C=CC2CCC2)cc1 + O → COc1ccc(CC=CC(O)C2CCC2)cc1", "type": "addition of water to the C=C bond", "delta_h_ev": -0.843}
{"reaction": "CP(C)C=C=CCO + O → CP(C)C=CC(O)CO", "type": "addition of water to the C=C bond", "delta_h_ev": -0.904}
{"reaction": "CP(C)CC=C=CC1CCC1 + BrBr → CP(C)CC(Br)C(Br)=CC1CCC1", "type": "addition of bromine to the C=C bond", "delta_h_ev": -1.665}
{"reaction": "CP(C)CC=C=Cc1ccncc1 + Br → CP(C)CC=CC(Br)c1ccncc1", "type": "addition of hydrogen bromide to the C=C bond", "delta_h_ev": -1.043}